Calculated acidities of CC(=O)COC[N+](=O)[O-] (gas phase, 298.15 K, machine-learned potential, ±0.02 eV):

| ion formed | atom | deprotonation enthalpy (eV) |
| --- | --- | --- |
| CC(=O)CO[CH-][N+](=O)[O-] | C | 15.099 |
| CC(=O)[CH-]OC[N+](=O)[O-] | C | 15.220 |
| [CH2-]C(=O)COC[N+](=O)[O-] | C | 15.241 |